**Enthalpies of homolysis of C#CC1CCCC(N)O1, calculated (isolated molecules, 298.15 K, ±0.02 eV)**

bond: radicals formed, enthalpy of homolysis (eV)
C-H: C#C[C]1CCCC(N)O1 + hydrogen atom ([H]), 3.711
C-N: C#CC1CCC[CH]O1 + amino radical ([NH2]), 3.944
C-H: C#CC1CCC[C](N)O1 + hydrogen atom ([H]), 4.106
C-H: C#CC1C[CH]CC(N)O1 + hydrogen atom ([H]), 4.306
C-H: C#CC1CC[CH]C(N)O1 + hydrogen atom ([H]), 4.366
C-H: C#CC1[CH]CCC(N)O1 + hydrogen atom ([H]), 4.381
N-H: C#CC1CCCC([NH])O1 + hydrogen atom ([H]), 4.476
C-C: [C]#C + NC1CCC[CH]O1, 5.204
C-H: [C]#CC1CCCC(N)O1 + hydrogen atom ([H]), 5.750